Conformers (calculated, gas phase, atoms numbered as in the SMILES, hydrogens last, ±0.4 kJ/mol)

**O=C(O)[C@@H](Cl)CCCO**

conformer  shape                                                                                                                    energy above the lowest (kJ/mol)
1          O1-C2-O3-H10 -1°; O1-C2-C4-Cl5 144°; C2-C4-C6-C7 53°; C4-C6-C7-C8 67°; C6-C7-C8-O9 -59°; hydrogen bond O9-H···O1 2.12 Å  0.0
2          O1-C2-O3-H10 2°; O1-C2-C4-Cl5 -104°; C2-C4-C6-C7 -178°; C4-C6-C7-C8 -52°; C6-C7-C8-O9 -51°                               4.4
3          O1-C2-O3-H10 -3°; O1-C2-C4-Cl5 113°; C2-C4-C6-C7 59°; C4-C6-C7-C8 179°; C6-C7-C8-O9 -63°                                 5.0
4          O1-C2-O3-H10 2°; O1-C2-C4-Cl5 -92°; C2-C4-C6-C7 68°; C4-C6-C7-C8 -179°; C6-C7-C8-O9 -178°                                6.0
5          O1-C2-O3-H10 -2°; O1-C2-C4-Cl5 124°; C2-C4-C6-C7 55°; C4-C6-C7-C8 56°; C6-C7-C8-O9 51°                                   6.3

**O=C(CF)c1cccc(S)c1**

conformer  shape                                                     energy above the lowest (kJ/mol)
1          O1-C2-C3-F4 -139°; O1-C2-C5-C6 -166°; C8-C9-S10-H17 179°  0.0
2          O1-C2-C3-F4 140°; O1-C2-C5-C6 -11°; C8-C9-S10-H17 -173°   1.0
3          O1-C2-C3-F4 140°; O1-C2-C5-C6 166°; C8-C9-S10-H17 -2°     1.1
4          O1-C2-C3-F4 139°; O1-C2-C5-C6 -12°; C8-C9-S10-H17 4°      1.5
5          O1-C2-C3-F4 -1°; O1-C2-C5-C6 2°; C8-C9-S10-H17 2°         2.8

**N#C[C@@H](CCN)[N+](=O)[O-]**

conformer  shape                                                                     energy above the lowest (kJ/mol)
1          C2-C3-C4-C5 -176°; C3-C4-C5-N6 59°; C4-C5-N6-H15 79°; C2-C3-N7-O8 -78°    0.0
2          C2-C3-C4-C5 48°; C3-C4-C5-N6 52°; C4-C5-N6-H15 73°; C2-C3-N7-O8 18°       1.7
3          C2-C3-C4-C5 -162°; C3-C4-C5-N6 -50°; C4-C5-N6-H15 -68°; C2-C3-N7-O8 88°   3.3
4          C2-C3-C4-C5 176°; C3-C4-C5-N6 57°; C4-C5-N6-H15 -71°; C2-C3-N7-O8 134°    6.4
5          C2-C3-C4-C5 179°; C3-C4-C5-N6 177°; C4-C5-N6-H15 -173°; C2-C3-N7-O8 -61°  7.9

**CC(=O)C(F)(F)c1cccnc1**

conformer  shape                               energy above the lowest (kJ/mol)
1          C1-C2-C4-F5 -146°; C2-C4-C7-C8 76°  0.0
2          C1-C2-C4-F5 32°; C2-C4-C7-C8 104°   2.1
3          C1-C2-C4-F5 59°; C2-C4-C7-C8 91°    2.9

**CC(=O)c1ccc2ccc(C3CC3)cc2n1**

conformer  shape                                    energy above the lowest (kJ/mol)
1          C1-C2-C4-C5 180°; C9-C10-C11-C12 -35°    0.0
2          C1-C2-C4-C5 -180°; C9-C10-C11-C12 -145°  0.9
3          C1-C2-C4-C5 -2°; C9-C10-C11-C12 35°      26.3
4          C1-C2-C4-C5 -5°; C9-C10-C11-C12 145°     27.0

**C=CC[C@@H]1C[N@@]1C1CCC1**

conformer  shape                                                  energy above the lowest (kJ/mol)
1          C1-C2-C3-C4 121°; C2-C3-C4-C5 148°; C5-N6-C7-C8 164°   0.0
2          C1-C2-C3-C4 121°; C2-C3-C4-C5 145°; C5-N6-C7-C8 160°   0.0
3          C1-C2-C3-C4 -119°; C2-C3-C4-C5 -86°; C5-N6-C7-C8 161°  2.3
4          C1-C2-C3-C4 -113°; C2-C3-C4-C5 153°; C5-N6-C7-C8 163°  2.7
5          C1-C2-C3-C4 -123°; C2-C3-C4-C5 32°; C5-N6-C7-C8 163°   3.1